Electron affinities of radicals, computed (isolated molecules, 298.15 K, ±0.6 kcal/mol):

| radical | anion | electron affinity (kcal/mol) |
| --- | --- | --- |
| CC(C)(C)N1CCC(Cc2ccccc2)[CH]C1=O | CC(C)(C)N1CCC(Cc2ccccc2)[CH-]C1=O | 36.2 |
| CC(C)(C)N1CC[C](C#N)CC1=O | CC(C)(C)N1CC[C-](C#N)CC1=O | 37.5 |
| CC(C)(C)N1CCC(CO)[CH]C1=O | CC(C)(C)N1CCC(CO)[CH-]C1=O | 39.3 |
| CC(C)(C)N1CCC(C(=O)O)[CH]C1=O | CC(C)(C)N1CCC(C(=O)O)[CH-]C1=O | 40.1 |
| CC(C)(C)C1[CH]C(=O)N(c2ccccc2)CC1 | CC(C)(C)C1[CH-]C(=O)N(c2ccccc2)CC1 | 40.9 |
| CC(C)(C)N1CCC(S)[CH]C1=O | CC(C)(C)N1CCC(S)[CH-]C1=O | 43.0 |
| CC(C)(C)N1CC[C](C(=O)O)CC1=O | CC(C)(C)N1CC[C-](C(=O)O)CC1=O | 43.5 |
| CC(C)(C)N1CCC(C(F)(F)F)[CH]C1=O | CC(C)(C)N1CCC(C(F)(F)F)[CH-]C1=O | 43.8 |
| CC(C)(C)N1CCC(C=O)[CH]C1=O | CC(C)(C)N1CCC(C=O)[CH-]C1=O | 44.5 |
| CC(C)(C)N1CC[C](C=O)CC1=O | CC(C)(C)N1CC[C-](C=O)CC1=O | 45.0 |
| CC(C)(C)C1CCN([S])C(=O)C1 | CC(C)(C)C1CCN([S-])C(=O)C1 | 46.6 |
| CC(C)(C)N1CCC(C#N)[CH]C1=O | CC(C)(C)N1CCC(C#N)[CH-]C1=O | 47.2 |
| CC(C)(C)N1CCC(C[O])CC1=O | CC(C)(C)N1CCC(C[O-])CC1=O | 52.8 |
| CC(C)(C)C1[CH]C(=O)N([N+](=O)[O-])CC1 | CC(C)(C)C1[CH-]C(=O)N([N+](=O)[O-])CC1 | 53.9 |
| CC(C)(C)N1CCC([S])CC1=O | CC(C)(C)N1CCC([S-])CC1=O | 57.4 |
| CC(C)(C)N1CCC(C([O])=O)CC1=O | CC(C)(C)N1CCC(C(=O)[O-])CC1=O | 87.1 |